# Computed geometry (isolated molecules, Å, at the energy minimum)

## C=C[C@@]12C[C@H](C(=O)O)C[C@@]1(C(C)(C)C)N(C)CC[C@@H]1C[C@@H]12, C18H29NO2

Rotational constants (GHz): 0.470, 0.289, 0.251

50
C=C[C@@]12C[C@H](C(=O)O)C[C@@]1(C(C)(C)C)N(C)CC[C@@H]1C[C@@H]12
C 0.1984 1.1499 1.4333
C 0.1359 1.8426 -0.9350
H 3.6640 -0.0507 0.2204
H -1.5619 0.6608 -2.6229
C 2.7067 0.4589 0.3349
C -1.2282 -0.1034 -1.9288
H 2.7439 4.4039 -0.1104
H -0.2973 -2.6335 -0.2878
H 0.9918 1.0851 2.1720
H -0.9503 -1.3523 -3.7242
H -3.6782 2.4129 0.0463
C 1.6003 -0.6104 0.2051
C 1.6018 3.1964 0.7331
O 2.0006 3.8500 -0.3811
C -0.9042 -1.3925 -2.6452
C 0.3727 2.3685 0.4935
O 2.1523 3.3479 1.7930
H 1.3881 -2.2295 -1.2581
H -0.4063 -0.5119 3.0791
C -2.0637 1.0801 -0.0779
H -1.7848 -1.5782 2.8662
H 2.9848 -1.9856 1.1049
H -0.3617 2.5762 -1.5656
N -0.7798 -1.1035 1.1005
H -1.3852 -3.0635 0.9958
C 0.0887 -0.0898 0.5062
C -2.7028 2.2117 -0.3733
C -2.1837 -1.2675 -1.8716
H -2.6791 -3.0926 -0.9138
C -0.7264 0.6090 -0.6666
H -0.1681 -2.0724 -2.2640
H -2.2961 2.9646 -1.0359
H 2.6707 1.2179 -0.4433
H -0.4345 3.0707 0.7159
H 2.7284 0.9478 1.3040
H 1.3165 -2.5360 1.2129
H -0.1458 -2.2316 2.8069
C -2.3627 -2.0888 -0.6127
H -3.1780 -1.6727 -0.0165
H -0.7393 1.2581 1.9745
H 1.8972 -1.2475 2.2743
C 1.9567 -1.6585 1.2661
H -2.5347 0.3692 0.5861
C 1.8516 -1.2519 -1.1643
H 1.0596 1.5691 -1.4380
H 2.9259 -1.4086 -1.2757
H -3.0945 -1.1602 -2.4468
H 1.5199 -0.6246 -1.9884
C -1.1425 -2.2603 0.2979
C -0.7666 -1.3731 2.5248

## C=C[C@@]12C[C@@](F)(C#N)C[C@@H]1[C@@H](C)[C@H](CCO)CN[C@H]2NN, C15H25FN4O

Rotational constants (GHz): 0.412, 0.255, 0.192

46
C=C[C@@]12C[C@@](F)(C#N)C[C@@H]1[C@@H](C)[C@H](CCO)CN[C@H]2NN
C 1.8167 0.8549 0.5278
H -1.2906 -2.2643 1.9359
H 0.6671 3.4323 1.0359
H -0.2986 1.3496 0.4877
H -2.8475 -1.3892 -0.9165
C -0.5433 -2.7001 -0.5331
C -0.0204 -0.5310 -1.6258
H -1.2278 -0.7902 2.8909
C 2.0313 0.5958 -0.9765
H 0.4888 -3.0427 -0.5389
H -1.2397 -4.6753 -0.6496
H 0.8672 0.4419 3.1606
H 0.9656 4.3866 -1.0536
H -0.4539 -2.0780 -2.8744
N 1.4319 -0.5807 -1.5837
C -0.7070 -1.2001 -0.4271
C -1.2635 -1.1769 1.8780
O 1.4360 3.5698 -0.8795
H 3.1095 0.5486 -1.1444
F -2.8111 0.5986 1.5217
H 1.6706 1.4582 -1.5332
C 2.4527 2.2236 0.8455
H 0.9804 -0.3154 -3.8194
N -4.6069 -2.1997 1.7621
H 2.1774 4.3371 0.8966
C -2.5247 -0.7182 1.1564
C -2.1770 -0.7603 -0.3396
H -2.2876 0.2554 -0.7180
C 0.3712 0.7016 1.0628
C -0.1078 -0.7709 0.9482
H 0.7452 2.1263 2.6785
H 2.4094 0.1072 1.0722
C 1.6338 3.4629 0.5280
N -0.5886 -1.0757 -2.8475
H -0.7115 1.1874 2.8867
H 1.7715 -1.4375 -1.1676
H 0.7570 -1.3985 1.1838
H -0.2787 0.5314 -1.6201
H 3.3958 2.2986 0.2982
N 0.0118 -0.5487 -4.0274
C -3.7052 -1.5227 1.5066
H -0.4758 0.3070 -4.2563
H -2.5523 -3.3887 -0.5738
H 2.7134 2.2760 1.9029
C 0.3136 1.1416 2.5293
C -1.4980 -3.6277 -0.5905

## C=C[C@@]12C[C@@](F)(C#N)C[C@H]1[C@@H](C)[C@@H](CCO)CN[C@@H]2NN, C15H25FN4O

Rotational constants (GHz): 0.395, 0.237, 0.184

46
C=C[C@@]12C[C@@](F)(C#N)C[C@H]1[C@@H](C)[C@@H](CCO)CN[C@@H]2NN
C 0.2458 1.8349 0.0243
O 0.0474 -3.3863 3.1358
H -2.1117 2.0470 -1.9362
C 0.6060 -0.8813 1.8071
C 0.9903 0.5905 1.9673
H -1.1807 -1.4442 -2.1693
H -1.1591 1.3565 -3.6813
H 1.3595 -3.6293 1.5481
N 0.7496 4.1105 0.3697
H -0.3456 -1.0128 2.3271
H 2.2750 -2.2457 -0.0966
C -0.1408 1.0849 -3.4441
H 1.4010 -1.6985 -1.5183
H 1.7099 -1.3843 3.5727
H -0.1367 -4.3247 3.1949
N -0.1621 3.2015 -0.2504
C 0.3598 -1.3404 0.3547
H 1.3252 1.7135 -0.1951
C -2.7041 -0.0375 -1.5312
C -3.2388 -0.0617 -2.9017
H 0.1319 2.4244 1.9120
H 2.2116 -0.5324 -0.4713
C 1.3368 -3.2139 2.5601
H 2.0947 -3.7345 3.1517
N 0.0214 1.5441 1.4248
C 1.6312 -1.4555 -0.4813
H -1.4006 -0.2363 0.6050
C 1.6452 -1.7318 2.5391
H 1.0729 0.7843 3.0378
H -0.0599 -2.3488 0.4368
H 1.5552 4.2848 -0.2226
H 0.5451 1.0197 -4.2771
C 0.2827 0.8141 -2.2080
H 2.6356 -1.5914 2.0974
C -0.5115 0.8809 -0.9234
C -1.9757 1.2803 -1.1785
H -2.2225 -2.0329 -0.8584
H -2.4099 1.6436 -0.2483
C -1.6993 -1.1637 -1.2522
C -0.7684 -0.4970 -0.2481
H 1.9912 0.7590 1.5380
H 1.3262 0.5515 -2.0890
H -0.1722 3.3333 -1.2564
N -3.6198 -0.0704 -3.9933
H 0.2647 4.9850 0.5088
F -3.7964 -0.1889 -0.6812

## C=C[C@@]12C[C@@H](O)C[C@@]1(CC(=O)c1ccncc1)C[C@@H]2[Si](C)(C)C, C19H27NO2Si

Rotational constants (GHz): 0.340, 0.175, 0.138

50
C=C[C@@]12C[C@@H](O)C[C@@]1(CC(=O)c1ccncc1)C[C@@H]2[Si](C)(C)C
H 1.7024 -2.5461 -1.2952
H 4.7841 -0.2260 2.5907
H -0.8671 2.0946 4.0708
C 1.7814 0.0892 0.7883
C 2.3843 0.6952 -0.4715
H -1.0414 3.7143 0.2525
Si -0.7108 1.7002 1.6265
H -3.1691 1.8013 1.5212
H -3.7121 0.9817 -3.8308
C 0.2251 -1.1856 1.5684
C 4.0979 0.1608 1.8508
H 0.9885 0.4997 2.8127
H 3.2469 1.3426 -0.3360
H -0.4866 2.4035 -0.7820
C -0.6398 2.7097 3.1983
H 2.5441 -0.5511 -2.2742
H -1.7163 0.6185 -2.4290
H 4.4249 1.0197 1.2822
H -5.0181 -2.8664 -3.2670
H -2.6509 0.2998 2.2813
H -1.3544 3.5337 3.1743
C 0.5874 0.3324 1.8090
H 2.7543 -2.3633 0.1068
H -0.6518 0.2010 -0.4870
H 4.5128 -0.8998 -0.3391
C -1.0467 -1.7754 -1.1317
N -4.4585 -0.9197 -3.6152
C 0.9794 -1.0886 0.2096
H 0.3553 3.1341 3.3428
C 2.8983 -0.4030 1.6878
C -2.4155 -0.1912 -2.5808
C -2.2220 -1.4449 -2.0078
H 0.6584 3.2490 0.2550
C -3.1728 -2.4307 -2.2586
H -2.6107 0.4621 0.5279
C 2.0644 -1.8379 -0.5528
O 4.2226 -0.8130 -1.2520
H 2.6589 -1.2499 2.3216
C -4.2627 -2.1202 -3.0588
C -2.4375 0.9925 1.4655
H 0.3747 -0.3611 -1.7718
C -0.0719 -0.6589 -0.8197
H -0.8289 -1.4465 1.4997
H -3.0510 -3.4140 -1.8287
O -0.9090 -2.9012 -0.7033
H 0.6886 -1.8405 2.3016
C 2.8217 -0.6260 -1.2239
C -0.3605 2.8626 0.1989
C -3.5408 0.0165 -3.3721
H 1.6503 1.2464 -1.0555

## C=C[C@@]12C[C@@H](O)C[C@]1(CC(=O)c1ccncc1)C[C@@H]2[Si](C)(C)C, C19H27NO2Si

Rotational constants (GHz): 0.434, 0.137, 0.122

50
C=C[C@@]12C[C@@H](O)C[C@]1(CC(=O)c1ccncc1)C[C@@H]2[Si](C)(C)C
H -0.9625 -2.3000 -0.5565
H 6.7137 -0.2083 2.1993
H 0.1872 -0.8010 -3.2079
O 2.8804 0.6884 -0.5803
H 5.0113 0.7190 0.6306
C 5.7817 -0.7300 2.0280
C -4.2038 0.5154 -1.4811
C 0.3162 1.3118 -2.7253
H -5.2939 -1.1765 1.0520
C 4.4761 -2.5330 2.5070
C 2.6295 -0.3437 0.0121
C 3.4663 -2.0960 1.6559
H 0.5711 2.3291 2.4700
H -1.7437 1.0704 -2.2104
H -3.1256 2.5348 0.9118
H 1.9694 1.7839 -1.8215
H -5.2896 0.4858 -1.3707
H 0.9182 -1.2601 0.8326
H 1.5997 -2.1042 -0.5344
H 0.0121 1.4995 -3.7550
H -1.0558 2.5753 -1.5931
N 5.6189 -1.8741 2.7012
H -1.2784 -0.5277 1.0685
Si -3.4063 0.1835 0.1804
H -1.5922 -1.2949 -1.8709
C 4.8385 -0.2091 1.1545
H -3.9399 1.4962 -1.8764
H -4.7195 1.9208 1.3604
C -0.4824 0.7626 -0.4704
H 1.7849 -0.2832 -2.6873
H -3.9318 -0.2349 -2.2254
H 4.3593 -3.4565 3.0588
C 3.6483 -0.9050 0.9588
H -3.8000 -1.5657 1.9027
C -4.2211 -1.3287 0.9242
C -1.0418 -1.2781 -0.9296
C 1.3400 -1.1048 -0.1664
C -0.8556 1.5177 -1.7616
H -4.0854 -2.2022 0.2837
C 0.7186 -0.1561 -2.5059
C -3.6611 1.6634 1.2916
H -0.6572 0.9637 2.3239
C 0.0327 1.6387 1.8363
H -3.2981 1.4696 2.3019
C -1.5732 -0.2105 0.0616
C 0.2892 -0.4887 -1.0680
O 1.3861 2.2035 -2.4650
H 0.8965 2.3729 0.0903
H 2.5673 -2.6852 1.5520
C 0.2059 1.6524 0.5129

## C=C[C@@]12C[C@H](O)C[C@@]1(CC(=O)c1ccncc1)C[C@H]2[Si](C)(C)C, C19H27NO2Si

Rotational constants (GHz): 0.390, 0.137, 0.118

50
C=C[C@@]12C[C@H](O)C[C@@]1(CC(=O)c1ccncc1)C[C@H]2[Si](C)(C)C
H -1.8185 2.5605 -0.9351
O 0.0428 1.8856 -3.1722
Si -1.4021 0.3076 2.9705
C 1.4670 1.6350 -1.1242
H -0.3660 2.3623 3.9319
C 1.5079 -2.6032 -2.5224
H -2.9677 2.1143 2.3342
C 2.5789 -3.4686 -2.7293
H -1.1465 -0.7201 0.7984
N 1.2758 -4.8046 -4.2431
H -0.5467 -2.2272 -3.0871
H 0.2534 3.3594 -1.7465
H 1.2854 -1.1688 1.0990
H 2.1672 1.2828 -1.8807
H -3.5978 1.1996 3.7066
C -1.0778 1.7721 -1.0386
H -2.0542 -1.3867 4.6658
H -2.2519 -2.0270 3.0349
H 0.7515 2.2902 -3.6765
H 3.2277 -5.2351 -3.7641
H -0.6540 -4.1889 -4.5811
H -0.1971 4.4503 1.7615
C 0.9423 -0.1365 1.1024
H -3.7047 0.5307 2.0785
C 2.4130 -4.5449 -3.5884
C 0.0048 2.4795 1.0727
H -0.3088 -1.2679 -0.9024
H 0.1034 -0.2122 -2.2346
H 3.5156 -3.2914 -2.2220
H 0.8169 2.3089 1.7691
O 2.7797 -1.2054 -1.1197
H -1.5360 0.9631 -1.6039
C 0.8051 0.5336 -0.2993
C 1.6850 -1.4385 -1.5889
H -1.3759 3.9642 0.4341
C 0.4662 -0.5976 -1.2802
C 0.2577 -3.9673 -4.0416
H 0.6737 0.9557 4.1819
C 0.1930 2.2722 -1.8066
C -0.3622 1.2993 4.1692
C -1.6084 -1.4162 3.6703
H 1.9708 2.3747 -0.5046
H 1.5383 0.4210 1.8203
H -0.6454 -1.9237 3.7541
C -0.5552 3.6899 1.0815
C 0.3192 -2.8632 -3.1975
C -0.4248 1.2865 0.2448
H -0.7576 1.1794 5.1799
C -0.6090 0.1038 1.2764
C -3.0741 1.1126 2.7529